# Acidities (computed, gas phase, 298.15 K, ±0.02 eV)

## NCC1CCN(C=O)C(=O)C1

ion formed,atom,deprotonation enthalpy (eV)
NCC1[CH-]C(=O)N(C=O)CC1,C,15.312
[NH-]CC1CCN(C=O)C(=O)C1,N,16.503

## NCC1CCN(CN)C(=O)C1

ion formed,atom,deprotonation enthalpy (eV)
NCC1[CH-]C(=O)N(CN)CC1,C,16.046
[NH-]CN1CCC(CN)CC1=O,N,16.652
[NH-]CC1CCN(CN)C(=O)C1,N,16.708

## NCC1CCN(Cc2ccccc2)C(=O)C1

ion formed,atom,deprotonation enthalpy (eV)
NCC1[CH-]C(=O)N(Cc2ccccc2)CC1,C,15.945
[NH-]CC1CCN(Cc2ccccc2)C(=O)C1,N,16.812

## NCC1CCN(N)C(=O)C1

ion formed,atom,deprotonation enthalpy (eV)
NCC1[CH-]C(=O)N(N)CC1,C,15.958
[NH-]N1CCC(CN)CC1=O,N,16.336
[NH-]CC1CCN(N)C(=O)C1,N,16.746

## NCC1CCN(S)C(=O)C1

ion formed,atom,deprotonation enthalpy (eV)
NCC1CCN([S-])C(=O)C1,S,14.837
[NH-]CC1CCN(S)C(=O)C1,N,16.661

## NCC1CCNC(=O)C1

ion formed,atom,deprotonation enthalpy (eV)
NCC1CC[N-]C(=O)C1,N,15.687
NCC1[CH-]C(=O)NCC1,C,16.100
[NH-]CC1CCNC(=O)C1,N,16.774

## NCN1CCC(C(=O)O)CC1=O

ion formed,atom,deprotonation enthalpy (eV)
NCN1CCC(C(=O)[O-])CC1=O,O,14.458
NCN1CC[C-](C(=O)O)CC1=O,C,15.511
NCN1CCC(C(=O)O)[CH-]C1=O,C,15.791
[NH-]CN1CCC(C(=O)O)CC1=O,N,16.509

## NCN1CCC(C2CC2)CC1=O

ion formed,atom,deprotonation enthalpy (eV)
NCN1CCC(C2CC2)[CH-]C1=O,C,16.061

## NCN1CCC(C=O)CC1=O

ion formed,atom,deprotonation enthalpy (eV)
NCN1CC[C-](C=O)CC1=O,C,15.284
NCN1CCC(C=O)[CH-]C1=O,C,15.661

## NCN1CCC(Cc2ccccc2)CC1=O

ion formed,atom,deprotonation enthalpy (eV)
NCN1CCC(Cc2ccccc2)[CH-]C1=O,C,15.964
[NH-]CN1CCC(Cc2ccccc2)CC1=O,N,16.490

## NCN1CCC(N)CC1=O

ion formed,atom,deprotonation enthalpy (eV)
NCN1CCC(N)[CH-]C1=O,C,15.953
[NH-]CN1CCC(N)CC1=O,N,16.569
[NH-]C1CCN(CN)C(=O)C1,N,16.622

## NCN1CCC(O)CC1=O

ion formed,atom,deprotonation enthalpy (eV)
NCN1CCC(O)[CH-]C1=O,C,15.664
NCN1CCC([O-])CC1=O,O,15.706